Geometry and vibrations, computed (isolated molecules, Å, at the energy minimum)

c1cc(OCN2CCCNC2)[nH]n1, C8H14N4O:

27
C8H14N4O
C -0.1194 -3.4757 -3.1874
C -0.7359 -2.5100 -2.3582
C 0.3301 -1.8756 -1.7553
O 0.4387 -0.8771 -0.8693
C -0.8406 -0.3502 -0.4224
N -0.6586 0.6802 0.5188
C -0.0353 0.2499 1.7675
C -0.0906 1.3863 2.7766
C 0.5273 2.6444 2.1748
N -0.0538 2.9921 0.8801
C 0.0052 1.8695 -0.0224
N 1.4545 -2.4548 -2.2214
N 1.2014 -3.4470 -3.1095
H -0.5946 -4.1895 -3.8379
H -1.7836 -2.3147 -2.2285
H -1.3661 0.0304 -1.3003
H -1.4002 -1.1746 0.0233
H -0.5708 -0.6266 2.1339
H 1.0105 -0.0433 1.6014
H 0.4382 1.0993 3.6871
H -1.1322 1.5820 3.0397
H 0.4195 3.4948 2.8464
H 1.5981 2.4873 2.0196
H -1.0247 3.2507 1.0116
H -0.4791 2.1273 -0.9636
H 1.0637 1.6634 -0.2240
H 2.3982 -2.2186 -1.9805

Harmonic vibrations (cm^-1): 34, 46, 63, 134, 159, 210, 255, 308, 332, 394, 414, 465, 467, 480, 510, 626, 671, 688, 747, 784, 798, 827, 885, 887, 901, 921, 930, 953, 997, 1045, 1048, 1056, 1064, 1072, 1112, 1163, 1172, 1206, 1216, 1249, 1254, 1266, 1310, 1340, 1346, 1361, 1372, 1378, 1389, 1407, 1411, 1430, 1452, 1481, 1493, 1502, 1506, 1510, 1522, 1542, 1625, 2972, 2994, 3032, 3033, 3037, 3077, 3088, 3090, 3093, 3101, 3251, 3283, 3508, 3693
Zero-point energy: 146.4 kcal/mol
Entropy at 298.15 K (vibrations below 60 cm^-1 counted as 60): 445.9 J/(mol K)
Rotational constants (GHz): 2.694, 0.328, 0.327

c1cc(OCc2ncn[nH]2)[nH]n1, C6H7N5O:

19
C6H7N5O
C 1.5606 2.1999 1.1611
C 0.9007 0.9538 1.0439
C 1.4224 0.4305 -0.1162
O 1.2203 -0.7136 -0.8057
C 0.3640 -1.6419 -0.1523
C -1.0637 -1.2127 -0.2216
N -2.0243 -1.5773 0.6028
C -3.1140 -0.9439 0.0846
N -2.8814 -0.2144 -0.9892
N -1.5562 -0.4099 -1.1764
N 2.3030 1.3219 -0.6090
N 2.4073 2.4255 0.1690
H 1.4424 2.9392 1.9340
H 0.1536 0.5275 1.6878
H 0.6504 -1.7711 0.8911
H 0.5046 -2.5832 -0.6775
H -4.0974 -1.0191 0.5125
H -1.0652 0.0665 -1.9110
H 2.8728 1.2223 -1.4281

Harmonic vibrations (cm^-1): 33, 46, 57, 170, 208, 294, 305, 374, 473, 568, 577, 662, 669, 686, 694, 700, 749, 768, 890, 907, 926, 976, 1018, 1044, 1054, 1059, 1101, 1113, 1130, 1203, 1249, 1280, 1296, 1314, 1317, 1367, 1383, 1448, 1460, 1498, 1518, 1544, 1597, 1623, 3073, 3133, 3256, 3277, 3278, 3673, 3686
Zero-point energy: 91.1 kcal/mol
Entropy at 298.15 K (vibrations below 60 cm^-1 counted as 60): 412.8 J/(mol K)
Rotational constants (GHz): 2.247, 0.581, 0.543